Distorted molecules: computed positions (Å) and forces (eV/Å, ±0.009); atoms in the order of the SMILES, hydrogens last

COC(CC1CC1)OC

Energy above the relaxed shape: 0.765 eV

23
positions, forces
C -0.579 -3.100 -0.070 0.035 0.159 -0.107
O -0.391 -1.872 -0.750 -0.580 -0.668 -0.798
C -0.224 -0.790 0.121 -5.145 1.152 -3.844
C -0.213 0.465 -0.729 -0.551 0.178 -0.423
C -0.054 1.710 0.099 -0.001 -0.071 -0.012
C -0.576 3.014 -0.426 0.030 0.041 0.027
C -1.271 2.333 0.723 -0.008 -0.014 0.014
O 0.779 -0.918 0.837 8.960 -1.089 5.331
C 2.142 -0.984 0.228 -1.582 0.214 -0.476
H -1.429 -3.038 0.615 -0.012 -0.004 0.016
H -0.780 -3.851 -0.828 0.003 -0.019 0.017
H 0.309 -3.381 0.497 0.005 -0.037 0.030
H -1.048 -0.758 0.843 -0.580 0.070 -0.215
H 0.576 0.385 -1.477 0.027 -0.020 -0.020
H -1.159 0.501 -1.273 0.016 0.100 -0.068
H 0.851 1.758 0.690 -0.001 0.031 0.005
H -0.015 3.912 -0.216 -0.009 -0.005 -0.001
H -1.069 3.000 -1.386 -0.003 -0.008 -0.014
H -1.176 2.770 1.705 -0.003 0.006 -0.009
H -2.225 1.866 0.522 0.012 -0.002 0.002
H 2.095 -1.688 -0.604 0.072 0.065 0.052
H 2.428 -0.001 -0.154 -0.107 -0.081 0.099
H 2.893 -1.316 0.939 -0.577 0.000 0.396

CC(=O)NC[C@H](CC=O)C(C)=O

Energy above the relaxed shape: 1.846 eV

25
positions, forces
C -0.414 0.572 3.190 0.020 0.001 -0.012
C -1.096 0.239 1.890 -0.005 0.037 -0.047
O -1.757 -0.783 1.745 -0.009 -0.039 0.000
N -0.901 1.121 0.884 -0.057 -0.024 0.017
C -1.379 0.865 -0.457 0.433 0.398 0.104
C -0.418 0.057 -1.329 -1.515 -2.157 -0.359
C -0.294 -1.412 -0.912 -0.603 -0.516 0.026
C 0.543 -1.671 0.310 0.058 0.070 0.089
O 1.419 -0.930 0.693 -0.009 -0.071 -0.047
C 0.881 0.556 -1.585 1.138 11.968 4.769
C 1.989 0.081 -2.285 1.366 -2.269 -1.647
O 1.062 1.908 -1.081 -0.879 -6.557 -2.467
H -1.076 0.314 4.011 -0.007 -0.006 0.008
H -0.125 1.618 3.258 -0.006 -0.005 -0.003
H 0.482 -0.045 3.262 -0.015 0.011 -0.001
H -0.192 1.826 0.985 0.049 0.000 -0.099
H -1.561 1.826 -0.933 0.041 -0.044 -0.007
H -2.323 0.331 -0.371 0.078 -0.116 -0.056
H -0.853 0.047 -2.337 -0.352 -0.196 -0.040
H 0.162 -2.004 -1.715 -0.011 -0.004 -0.011
H -1.285 -1.831 -0.742 0.027 -0.071 0.027
H 0.341 -2.618 0.833 -0.028 -0.015 -0.008
H 1.576 -0.416 -3.163 0.453 -0.388 -0.368
H 2.742 0.804 -2.584 -0.410 0.243 0.299
H 2.453 -0.676 -1.654 0.239 -0.250 -0.165

C#CC[C@H]1C[C@@H]1/C=C/NC(C)=O

Energy above the relaxed shape: 8.941 eV

25
positions, forces
C 1.045 -1.422 -4.624 8.347 8.500 11.845
C 1.740 -0.805 -3.709 -8.345 -7.740 -12.339
C 2.337 -0.106 -2.819 2.982 1.192 8.040
C 1.435 0.362 -1.683 1.964 -0.328 3.885
C 0.044 0.606 -1.922 1.815 5.297 14.114
C 0.316 -0.584 -1.105 1.024 0.675 -2.141
C 0.039 -0.682 0.287 3.786 -3.897 -0.014
C -0.733 0.066 0.948 -3.094 2.187 3.363
N -0.939 0.005 2.316 4.590 -6.243 3.702
C -1.781 0.718 3.111 6.287 -5.590 -2.778
C -1.858 0.625 4.426 -2.311 -10.426 9.399
O -2.459 1.371 2.537 -9.560 9.865 -6.591
H 0.623 -1.913 -5.266 -4.366 -5.097 -6.580
H 3.186 -0.717 -2.472 -0.071 0.142 0.622
H 2.753 0.777 -3.003 1.931 3.565 -2.233
H 1.973 1.014 -0.811 -1.244 -1.653 -2.416
H -0.390 1.680 -1.127 1.103 -3.310 -2.899
H -0.285 0.593 -2.741 -5.064 -0.302 -11.605
H 0.207 -1.462 -1.692 0.100 -0.875 -0.257
H 0.639 -1.474 0.842 -0.767 0.978 -0.642
H -1.379 0.774 0.548 -0.797 1.327 -1.089
H -0.454 -0.888 2.850 -1.306 3.161 -1.983
H -1.276 -0.527 4.913 -1.040 3.498 -1.461
H -1.671 1.298 5.122 1.481 3.646 2.281
H -2.969 0.198 4.920 2.557 1.432 -2.223

CS(=O)(=O)[C@H]1CC[C@H](c2ccccc2)C1

Energy above the relaxed shape: 2.538 eV

31
positions, forces
C -3.356 -2.261 -0.879 -0.052 -0.568 5.111
S -3.215 -0.527 -0.585 6.385 -2.694 -0.546
O -4.135 0.092 -1.365 -4.881 3.029 -3.572
O -3.113 -0.235 0.776 -0.098 0.118 2.786
C -1.544 -0.182 -1.378 -2.703 2.296 2.972
C -1.414 1.469 -1.355 0.720 -2.794 -2.443
C -0.026 1.573 -0.774 -0.050 5.941 -0.772
C 0.147 0.624 0.280 -1.952 -4.080 0.945
C 1.498 0.358 0.824 -1.605 0.865 -2.789
C 2.525 0.134 -0.034 3.439 -1.200 -0.895
C 3.845 0.026 0.539 -0.713 -1.609 -3.943
C 4.057 0.018 1.868 -0.482 1.203 1.341
C 3.008 0.347 2.723 -0.454 -0.309 -0.647
C 1.754 0.509 2.114 -0.950 1.178 6.676
C -0.433 -0.753 -0.547 0.019 3.079 1.337
H -4.353 -2.534 -0.428 1.073 0.015 -0.476
H -3.289 -2.539 -1.841 -0.079 -0.413 -3.574
H -2.507 -2.803 -0.347 -1.272 0.731 -0.325
H -1.737 -0.503 -2.341 0.261 -0.893 -2.040
H -2.163 1.936 -0.805 -1.241 0.454 1.427
H -1.581 1.862 -2.403 0.699 -0.447 1.099
H 0.062 2.670 -0.331 0.124 -1.880 -0.851
H 0.686 1.557 -1.594 0.380 -0.422 0.150
H -0.560 0.842 1.130 0.529 -0.346 -0.907
H 2.433 -0.117 -1.125 -0.156 0.679 1.253
H 4.671 -0.310 -0.157 -0.937 0.759 0.888
H 5.046 -0.047 2.197 1.272 -0.375 0.739
H 3.123 0.451 3.802 0.005 -0.034 -0.399
H 0.914 0.821 2.907 1.538 -0.767 -2.177
H 0.342 -1.035 -1.186 1.412 -0.792 -0.742
H -0.700 -1.499 0.160 -0.230 -0.727 0.378

C/N=C(\C)c1ccc(F)cc1

Energy above the relaxed shape: 6.031 eV

21
positions, forces
C -1.394 -0.040 -2.869 3.575 -9.150 -1.049
N -0.344 -0.084 -1.791 -0.982 -0.217 -4.243
C -0.779 0.118 -0.666 -1.317 0.332 5.127
C -2.169 0.397 -0.197 -2.034 -4.670 -1.045
C 0.173 0.012 0.452 6.868 -1.437 -4.180
C 0.089 0.424 1.698 -0.805 1.172 4.863
C 1.195 0.449 2.820 -1.709 -2.215 -13.261
C 2.363 0.066 2.237 -0.659 2.136 8.655
F 3.372 -0.012 3.254 -0.506 -0.155 -2.015
C 2.624 -0.192 1.006 1.544 -4.140 -7.631
C 1.632 -0.385 -0.037 -2.429 3.374 8.428
H -2.114 -1.213 -2.859 1.434 4.058 0.430
H -1.777 0.839 -3.094 -2.486 3.819 -0.507
H -0.774 -0.386 -3.773 -0.966 0.917 0.905
H -2.255 1.329 0.246 -0.292 1.670 0.977
H -2.439 -0.577 0.777 0.511 3.082 -3.215
H -2.858 0.319 -1.158 0.901 0.013 2.563
H -0.978 0.709 1.854 1.049 0.140 1.172
H 0.976 0.634 3.694 -1.819 1.859 8.546
H 3.625 -0.700 0.916 -0.849 0.989 -0.525
H 1.766 -0.771 -0.931 0.971 -1.579 -3.997

O=C[C@H]1OCOO1

Energy above the relaxed shape: 0.823 eV

11
positions, forces
O -2.602 -0.856 -0.602 -0.413 -0.815 0.080
C -1.526 -0.884 -0.074 0.135 1.119 2.212
C -0.426 -0.042 -0.718 2.789 -3.062 1.755
O -0.075 1.012 0.047 0.011 2.251 1.047
C 1.221 0.846 0.575 -0.729 -1.891 3.504
O 1.388 -0.614 0.691 -1.230 2.201 -1.564
O 0.857 -0.831 -0.668 -0.741 -1.000 -0.971
H -1.332 -1.270 1.069 -0.237 0.472 -2.637
H -0.644 0.170 -1.734 -0.045 0.204 -0.971
H 1.221 1.183 1.666 0.052 -0.013 -1.658
H 2.021 1.225 -0.007 0.404 0.531 -0.795